Calculated bond dissociation enthalpies (gas phase, 298.15 K, some bonds left out, ±0.6 kcal/mol)

Fc1c(C=Cc2cccc3c2CNCC3)n[nH]c1C(F)(F)F

bond,radicals formed,bond dissociation enthalpy (kcal/mol)
C-F,fluorine atom ([F]) + FC(F)(F)c1[c]c(C=Cc2cccc3c2CNCC3)n[nH]1,126.3
C-C,Fc1[c]n[nH]c1C(F)(F)F + [CH]=Cc1cccc2c1CNCC2,126.4
C-C,[CH]=Cc1n[nH]c(C(F)(F)F)c1F + [c]1cccc2c1CNCC2,117.2
C-C,Fc1[c][nH]nc1C=Cc1cccc2c1CNCC2 + F[C](F)F,114.6
C-F,F[C](F)c1[nH]nc(C=Cc2cccc3c2CNCC3)c1F + fluorine atom ([F]),119.5
C-H,Fc1c([C]=Cc2cccc3c2CNCC3)n[nH]c1C(F)(F)F + hydrogen atom ([H]),109.4
C-H,Fc1c(C=[C]c2cccc3c2CNCC3)n[nH]c1C(F)(F)F + hydrogen atom ([H]),103.0
C-H,Fc1c(C=Cc2[c]ccc3c2CNCC3)n[nH]c1C(F)(F)F + hydrogen atom ([H]),112.2
C-H,Fc1c(C=Cc2c[c]cc3c2CNCC3)n[nH]c1C(F)(F)F + hydrogen atom ([H]),112.7
C-H,Fc1c(C=Cc2cc[c]c3c2CNCC3)n[nH]c1C(F)(F)F + hydrogen atom ([H]),112.6
C-H,Fc1c(C=Cc2cccc3c2[CH]NCC3)n[nH]c1C(F)(F)F + hydrogen atom ([H]),77.6
N-H,Fc1c(C=Cc2cccc3c2C[N]CC3)n[nH]c1C(F)(F)F + hydrogen atom ([H]),94.6
C-H,Fc1c(C=Cc2cccc3c2CN[CH]C3)n[nH]c1C(F)(F)F + hydrogen atom ([H]),92.5
C-H,Fc1c(C=Cc2cccc3c2CNC[CH]3)n[nH]c1C(F)(F)F + hydrogen atom ([H]),86.9
N-H,FC1=C(C(F)(F)F)[N]N=C1C=Cc1cccc2c1CNCC2 + hydrogen atom ([H]),95.9

CC(=O)NC1CCC(=O)C(Br)C1

bond,radicals formed,bond dissociation enthalpy (kcal/mol)
C-C,methyl radical ([CH3]) + O=[C]NC1CCC(=O)C(Br)C1,88.8
C-N,acetyl radical (C[C]=O) + [NH]C1CCC(=O)C(Br)C1,96.4
C-N,CC([NH])=O + O=C1CC[CH]CC1Br,95.8
C-Br,CC(=O)NC1C[CH]C(=O)CC1 + bromine atom ([Br]),61.0
C-H,[CH2]C(=O)NC1CCC(=O)C(Br)C1 + hydrogen atom ([H]),99.7
N-H,CC(=O)[N]C1CCC(=O)C(Br)C1 + hydrogen atom ([H]),107.3
C-H,CC(=O)N[C]1CCC(=O)C(Br)C1 + hydrogen atom ([H]),94.7
C-H,CC(=O)NC1[CH]CC(=O)C(Br)C1 + hydrogen atom ([H]),99.3
C-H,CC(=O)NC1C[CH]C(=O)C(Br)C1 + hydrogen atom ([H]),91.9
C-H,CC(=O)NC1CCC(=O)[C](Br)C1 + hydrogen atom ([H]),89.1
C-H,CC(=O)NC1[CH]C(Br)C(=O)CC1 + hydrogen atom ([H]),95.1

CC1CCC(OC(=O)c2ncns2)C1

bond,radicals formed,bond dissociation enthalpy (kcal/mol)
C-C,methyl radical ([CH3]) + O=C(OC1C[CH]CC1)c1ncns1,87.6
C-O,CC1C[CH]CC1 + [O]C(=O)c1ncns1,92.2
C-O,CC1CCC([O])C1 + O=[C]c1ncns1,101.4
C-C,CC1CCC(O[C]=O)C1 + [c]1ncns1,103.3
C-H,[CH2]C1CCC(OC(=O)c2ncns2)C1 + hydrogen atom ([H]),101.6
C-H,C[C]1CCC(OC(=O)c2ncns2)C1 + hydrogen atom ([H]),95.1
C-H,CC1[CH]CC(OC(=O)c2ncns2)C1 + hydrogen atom ([H]),97.2
C-H,CC1C[CH]C(OC(=O)c2ncns2)C1 + hydrogen atom ([H]),96.9
C-H,CC1CC[C](OC(=O)c2ncns2)C1 + hydrogen atom ([H]),98.0
C-H,CC1CCC(OC(=O)c2n[c]ns2)C1 + hydrogen atom ([H]),114.0
C-H,CC1[CH]C(OC(=O)c2ncns2)CC1 + hydrogen atom ([H]),97.9

C=CCC(=NO)C(F)F

bond,radicals formed,bond dissociation enthalpy (kcal/mol)
C-C,vinyl radical ([CH]=C) + [CH2]C(=NO)C(F)F,87.9
C-C,allyl radical ([CH2]C=C) + ON=[C]C(F)F,85.7
N-O,C=CCC(=[N])C(F)F + hydroxyl radical ([OH]),64.3
C-C,C=CC[C]=NO + F[CH]F,98.7
C-F,C=CCC([CH]F)=NO + fluorine atom ([F]),107.0
C-H,[CH]=CCC(=NO)C(F)F + hydrogen atom ([H]),111.6
C-H,C=[C]CC(=NO)C(F)F + hydrogen atom ([H]),108.8
C-H,C=C[CH]C(=NO)C(F)F + hydrogen atom ([H]),81.1
O-H,C=CCC(=N[O])C(F)F + hydrogen atom ([H]),84.8
C-H,C=CCC(=NO)[C](F)F + hydrogen atom ([H]),94.1

COCOC(=O)CCN

bond,radicals formed,bond dissociation enthalpy (kcal/mol)
C-O,methyl radical ([CH3]) + NCCC(=O)OC[O],82.7
C-O,methoxy radical (C[O]) + [CH2]OC(=O)CCN,88.9
C-O,[CH2]OC + NCCC([O])=O,90.3
C-O,COC[O] + NCC[C]=O,97.3
C-C,COCO[C]=O + [CH2]CN,94.1
C-C,[CH2]C(=O)OCOC + [CH2]N,80.7
C-N,[CH2]CC(=O)OCOC + amino radical ([NH2]),86.9
C-H,[CH2]OCOC(=O)CCN + hydrogen atom ([H]),97.5
C-H,CO[CH]OC(=O)CCN + hydrogen atom ([H]),98.2
C-H,COCOC(=O)[CH]CN + hydrogen atom ([H]),96.5
C-H,COCOC(=O)C[CH]N + hydrogen atom ([H]),92.1
N-H,COCOC(=O)CC[NH] + hydrogen atom ([H]),101.6

[O-][O+]=CB(O)O

bond,radicals formed,bond dissociation enthalpy (kcal/mol)
B-O,[O-][O+]=C[B]O + hydroxyl radical ([OH]),155.5
O-H,[O]B(O)C=[O+][O-] + hydrogen atom ([H]),114.1

C=CC1CCCC(C(=O)N=[N+]=[N-])C1

bond,radicals formed,bond dissociation enthalpy (kcal/mol)
C-C,vinyl radical ([CH]=C) + [N-]=[N+]=NC(=O)C1C[CH]CCC1,100.0
C-C,C=CC1C[CH]CCC1 + [N-]=[N+]=N[C]=O,89.5
C-N,C=CC1CCCC([C]=O)C1 + [N]=[N+]=[N-],78.6
C-H,[CH]=CC1CCCC(C(=O)N=[N+]=[N-])C1 + hydrogen atom ([H]),111.1
C-H,C=[C]C1CCCC(C(=O)N=[N+]=[N-])C1 + hydrogen atom ([H]),108.1
C-H,C=C[C]1CCCC(C(=O)N=[N+]=[N-])C1 + hydrogen atom ([H]),83.8
C-H,C=CC1[CH]CCC(C(=O)N=[N+]=[N-])C1 + hydrogen atom ([H]),99.7
C-H,C=CC1C[CH]CC(C(=O)N=[N+]=[N-])C1 + hydrogen atom ([H]),99.1
C-H,C=CC1CC[CH]C(C(=O)N=[N+]=[N-])C1 + hydrogen atom ([H]),100.2
C-H,C=CC1CCC[C](C(=O)N=[N+]=[N-])C1 + hydrogen atom ([H]),89.8
C-H,C=CC1[CH]C(C(=O)N=[N+]=[N-])CCC1 + hydrogen atom ([H]),100.1

CP(C)c1cc(-c2ccccc2)[nH]n1

bond,radicals formed,bond dissociation enthalpy (kcal/mol)
C-P,methyl radical ([CH3]) + C[P]c1cc(-c2ccccc2)[nH]n1,70.5
C-P,C[P]C + [c]1cc(-c2ccccc2)[nH]n1,90.9
C-C,CP(C)c1c[c][nH]n1 + phenyl radical ([c]1ccccc1),125.6
C-H,[CH2]P(C)c1cc(-c2ccccc2)[nH]n1 + hydrogen atom ([H]),98.4
C-H,CP(C)c1[c]c(-c2ccccc2)[nH]n1 + hydrogen atom ([H]),120.3
C-H,CP(C)c1cc(-c2[c]cccc2)[nH]n1 + hydrogen atom ([H]),111.8
C-H,CP(C)c1cc(-c2c[c]ccc2)[nH]n1 + hydrogen atom ([H]),112.8
C-H,CP(C)c1cc(-c2cc[c]cc2)[nH]n1 + hydrogen atom ([H]),113.1
N-H,CP(C)C1=N[N]C(c2ccccc2)=C1 + hydrogen atom ([H]),97.0